Calculated electron affinities of radicals (gas phase, 298.15 K, ±0.5 kcal/mol)

radical,anion,electron affinity (kcal/mol)
[C]#CCC(C)=Cc1ccc(OC)cc1,[C-]#CCC(C)=Cc1ccc(OC)cc1,71.8
C=C(C)C([NH])=O,C=C(C)C([NH-])=O,66.2